Bond dissociation enthalpy by substituent (calculated, isolated molecules, 298.15 K, ±0.02 eV)

{"substituent": "methylsulfonyl", "molecule": "CS(=O)(=O)c1cscc1-c1ccccc1", "product": "CS(=O)(=O)c1cs[c]c1-c1ccccc1 + [H]", "bond_dissociation_enthalpy_ev": 5.128}
{"substituent": "methylthio", "molecule": "CSc1cscc1-c1ccccc1", "product": "CSc1cs[c]c1-c1ccccc1 + [H]", "bond_dissociation_enthalpy_ev": 5.087}
{"substituent": "formyl", "molecule": "O=Cc1cscc1-c1ccccc1", "product": "O=Cc1cs[c]c1-c1ccccc1 + [H]", "bond_dissociation_enthalpy_ev": 5.124}
{"substituent": "H", "molecule": "c1ccc(-c2ccsc2)cc1", "product": "[c]1sccc1-c1ccccc1 + [H]", "bond_dissociation_enthalpy_ev": 5.106}
{"substituent": "ethyl", "molecule": "CCc1cscc1-c1ccccc1", "product": "CCc1cs[c]c1-c1ccccc1 + [H]", "bond_dissociation_enthalpy_ev": 5.106}
{"substituent": "chloro", "molecule": "Clc1cscc1-c1ccccc1", "product": "Clc1cs[c]c1-c1ccccc1 + [H]", "bond_dissociation_enthalpy_ev": 5.116}
{"substituent": "nitro", "molecule": "O=[N+]([O-])c1cscc1-c1ccccc1", "product": "O=[N+]([O-])c1cs[c]c1-c1ccccc1 + [H]", "bond_dissociation_enthalpy_ev": 5.137}
{"substituent": "acetamido", "molecule": "CC(=O)Nc1cscc1-c1ccccc1", "product": "CC(=O)Nc1cs[c]c1-c1ccccc1 + [H]", "bond_dissociation_enthalpy_ev": 5.120}
{"substituent": "aminomethyl", "molecule": "NCc1cscc1-c1ccccc1", "product": "NCc1cs[c]c1-c1ccccc1 + [H]", "bond_dissociation_enthalpy_ev": 5.106}
{"substituent": "phenyl", "molecule": "c1ccc(-c2cscc2-c2ccccc2)cc1", "product": "[c]1scc(-c2ccccc2)c1-c1ccccc1 + [H]", "bond_dissociation_enthalpy_ev": 5.106}
{"substituent": "carbamoyl", "molecule": "NC(=O)c1cscc1-c1ccccc1", "product": "NC(=O)c1cs[c]c1-c1ccccc1 + [H]", "bond_dissociation_enthalpy_ev": 5.110}
{"substituent": "bromo", "molecule": "Brc1cscc1-c1ccccc1", "product": "Brc1cs[c]c1-c1ccccc1 + [H]", "bond_dissociation_enthalpy_ev": 5.113}

{"substituent": "methylsulfonyl", "molecule": "CC(CN)CS(C)(=O)=O", "product": "C[C](CN)CS(C)(=O)=O + [H]", "bond_dissociation_enthalpy_ev": 4.107}
{"substituent": "benzyl", "molecule": "CC(CN)CCc1ccccc1", "product": "C[C](CN)CCc1ccccc1 + [H]", "bond_dissociation_enthalpy_ev": 4.173}
{"substituent": "carboxy", "molecule": "CC(CN)CC(=O)O", "product": "C[C](CN)CC(=O)O + [H]", "bond_dissociation_enthalpy_ev": 4.168}
{"substituent": "hydroxymethyl", "molecule": "CC(CN)CCO", "product": "C[C](CN)CCO + [H]", "bond_dissociation_enthalpy_ev": 4.153}
{"substituent": "bromo", "molecule": "CC(CN)CBr", "product": "C[C](CN)CBr + [H]", "bond_dissociation_enthalpy_ev": 4.023}
{"substituent": "H", "molecule": "CC(C)CN", "product": "C[C](C)CN + [H]", "bond_dissociation_enthalpy_ev": 4.210}
{"substituent": "cyano", "molecule": "CC(CN)CC#N", "product": "C[C](CN)CC#N + [H]", "bond_dissociation_enthalpy_ev": 4.273}
{"substituent": "chloro", "molecule": "CC(CN)CCl", "product": "C[C](CN)CCl + [H]", "bond_dissociation_enthalpy_ev": 4.137}
{"substituent": "methoxy", "molecule": "COCC(C)CN", "product": "COC[C](C)CN + [H]", "bond_dissociation_enthalpy_ev": 4.257}
{"substituent": "vinyl", "molecule": "C=CCC(C)CN", "product": "C=CC[C](C)CN + [H]", "bond_dissociation_enthalpy_ev": 4.228}
{"substituent": "methyl", "molecule": "CCC(C)CN", "product": "CC[C](C)CN + [H]", "bond_dissociation_enthalpy_ev": 4.208}
{"substituent": "methylthio", "molecule": "CSCC(C)CN", "product": "CSC[C](C)CN + [H]", "bond_dissociation_enthalpy_ev": 4.181}

{"substituent": "methoxy", "molecule": "CCCCCCOC", "product": "[CH2]CCC + [CH2]COC", "bond_dissociation_enthalpy_ev": 3.863}
{"substituent": "isopropyl", "molecule": "CCCCCCC(C)C", "product": "[CH2]CCC + [CH2]CC(C)C", "bond_dissociation_enthalpy_ev": 3.817}
{"substituent": "cyclopropyl", "molecule": "CCCCCCC1CC1", "product": "[CH2]CCC + [CH2]CC1CC1", "bond_dissociation_enthalpy_ev": 3.826}
{"substituent": "ethyl", "molecule": "CCCCCCCC", "product": "[CH2]CCC + [CH2]CCC", "bond_dissociation_enthalpy_ev": 3.818}
{"substituent": "amino", "molecule": "CCCCCCN", "product": "[CH2]CCC + [CH2]CN", "bond_dissociation_enthalpy_ev": 3.847}
{"substituent": "cyano", "molecule": "CCCCCCC#N", "product": "[CH2]CCC + [CH2]CC#N", "bond_dissociation_enthalpy_ev": 3.933}
{"substituent": "bromo", "molecule": "CCCCCCBr", "product": "[CH2]CCC + [CH2]CBr", "bond_dissociation_enthalpy_ev": 3.777}
{"substituent": "tert-butyl", "molecule": "CCCCCCC(C)(C)C", "product": "[CH2]CCC + [CH2]CC(C)(C)C", "bond_dissociation_enthalpy_ev": 3.821}
{"substituent": "hydroxy", "molecule": "CCCCCCO", "product": "[CH2]CCC + [CH2]CO", "bond_dissociation_enthalpy_ev": 3.858}
{"substituent": "methylthio", "molecule": "CCCCCCSC", "product": "[CH2]CCC + [CH2]CSC", "bond_dissociation_enthalpy_ev": 3.809}
{"substituent": "ethynyl", "molecule": "C#CCCCCCC", "product": "C#CC[CH2] + [CH2]CCC", "bond_dissociation_enthalpy_ev": 3.887}
{"substituent": "vinyl", "molecule": "C=CCCCCCC", "product": "[CH2]CC=C + [CH2]CCC", "bond_dissociation_enthalpy_ev": 3.861}